# Reaction enthalpies from bond strengths, calculated (isolated molecules, 298.15 K, bond dissociation enthalpies in kJ/mol, ±3 kJ/mol)

CCc1ccc2nc(C(=O)OC)[nH]c2c1 + Cl → COC(=O)Cl + CCc1ccc2nc[nH]c2c1
Broken: C-C in CCc1ccc2nc(C(=O)OC)[nH]c2c1 462, Cl-H in Cl 431
Formed: C-Cl in COC(=O)Cl 360, C-H in CCc1ccc2nc[nH]c2c1 484
ΔH = 893 - 844 = 49 kJ/mol

CCc1ccc2nc(CC)[nH]c2c1 + O → CO + CCc1nc2ccc(C)cc2[nH]1
Broken: C-C in CCc1ccc2nc(CC)[nH]c2c1 322, O-H in O 496
Formed: C-O in CO 384, C-H in CCc1nc2ccc(C)cc2[nH]1 370
ΔH = 818 - 754 = 64 kJ/mol

CCc1ccc2nc(CO)[nH]c2c1 + CCl → C + CCc1ccc2nc(C(O)Cl)[nH]c2c1
Broken: H-C in CCc1ccc2nc(CO)[nH]c2c1 340, C-Cl in CCl 350
Formed: H-C in C 438, C-Cl in CCc1ccc2nc(C(O)Cl)[nH]c2c1 290
ΔH = 690 - 728 = -38 kJ/mol